## Geometry of O=C(O[C@H]1c2c[nH]cc2CNCC[C@@H]1CO)c1cnsn1, C13H16N4O3S (computed, gas phase, Å, at the energy minimum)

37
O=C(O[C@H]1c2c[nH]cc2CNCC[C@@H]1CO)c1cnsn1 C13H16N4O3S
O -2.5333 -0.1922 -1.6634
C -1.4993 0.4168 -1.8309
O -0.3680 0.2199 -1.1735
C -0.4101 -0.8259 -0.1579
C 0.9834 -1.2912 0.0591
C 1.3426 -2.6133 0.1702
N 2.6864 -2.6660 0.4071
C 3.1950 -1.3945 0.4354
C 2.1666 -0.5058 0.2317
C 2.3099 0.9904 0.1957
N 1.8550 1.7257 1.3725
C 0.4188 1.7452 1.6054
C -0.2483 0.4385 2.0989
C -1.1288 -0.2978 1.0935
C -1.8418 -1.4569 1.7815
O -2.7245 -2.1615 0.9251
C -1.3857 1.5042 -2.8362
C -2.4207 1.8374 -3.7473
N -2.1117 2.8401 -4.5500
S -0.6064 3.3113 -4.1485
N -0.3037 2.2602 -2.9557
H -1.0036 -1.6417 -0.5652
H 0.7451 -3.5050 0.0935
H 3.2217 -3.5066 0.5077
H 4.2463 -1.2161 0.5815
H 1.7764 1.3944 -0.6645
H 3.3661 1.2258 0.0565
H 2.3281 1.3744 2.1955
H 0.2361 2.5224 2.3480
H -0.0543 2.0834 0.6814
H -0.8822 0.6780 2.9563
H 0.5245 -0.2400 2.4690
H -1.9058 0.3926 0.7478
H -1.1092 -2.1844 2.1378
H -2.3787 -1.0709 2.6530
H -3.1085 -1.5366 0.3023
H -3.3778 1.3455 -3.8129

Rotational constants (GHz): 0.423, 0.194, 0.167